Computed forces (±0.009 eV/Å), one bond to hydrogen stretched or pressed. Atoms in the order of the SMILES, hydrogens last

molecule,bond,relaxed length (Å),length (Å),"force on H, away from its neighbour (eV/Å)",energy above the relaxed shape (eV)
C=CC/C=C\N[C@H](C=C)CC(=O)O,C3–H17,1.09,0.96,6.18,0.36
COC(=O)/C=C\C(=O)OCOC(C)=O,C1–H15,1.09,0.95,6.58,0.38